Conformers (calculated, isolated molecules, atoms numbered as in the SMILES, hydrogens last, ±0.4 kJ/mol)

CC(C)(N)CCO:

| conformer | shape | relative energy (kJ/mol) |
| --- | --- | --- |
| 1 | C1-C2-N4-H14 -66°; C1-C2-C5-C6 176°; C2-C5-C6-O7 64°; C5-C6-O7-H20 -40°; hydrogen bond O7-H···N4 1.95 Å | 0.00 |
| 2 | C1-C2-N4-H14 84°; C1-C2-C5-C6 81°; C2-C5-C6-O7 77°; C5-C6-O7-H20 -42°; hydrogen bond O7-H···N4 2.02 Å | 9.75 |
| 3 | C1-C2-N4-H14 73°; C1-C2-C5-C6 -48°; C2-C5-C6-O7 -60°; C5-C6-O7-H20 -179°; hydrogen bond N4-H···O7 2.19 Å | 14.54 |
| 4 | C1-C2-N4-H14 -60°; C1-C2-C5-C6 177°; C2-C5-C6-O7 173°; C5-C6-O7-H20 -178° | 16.57 |
| 5 | C1-C2-N4-H14 -172°; C1-C2-C5-C6 -54°; C2-C5-C6-O7 -176°; C5-C6-O7-H20 65° | 17.53 |

CC(C)(N)CF:

| conformer | shape | relative energy (kJ/mol) |
| --- | --- | --- |
| 1 | C1-C2-N4-H13 178°; C1-C2-C5-F6 62° | 0.00 |
| 2 | C1-C2-N4-H13 74°; C1-C2-C5-F6 -56° | 2.50 |
| 3 | C1-C2-N4-H13 64°; C1-C2-C5-F6 -173° | 10.35 |

CC(C)(N)CS:

| conformer | shape | relative energy (kJ/mol) |
| --- | --- | --- |
| 1 | C1-C2-N4-H13 -55°; C1-C2-C5-S6 -174°; C2-C5-S6-H17 78° | 0.00 |
| 2 | C1-C2-N4-H13 -179°; C1-C2-C5-S6 64°; C2-C5-S6-H17 79° | 1.64 |
| 3 | C1-C2-N4-H13 -179°; C1-C2-C5-S6 -60°; C2-C5-S6-H17 -75° | 3.70 |
| 4 | C1-C2-N4-H13 180°; C1-C2-C5-S6 62°; C2-C5-S6-H17 -180° | 8.26 |

CC(C)(N)CS(C)(=O)=O:

| conformer | shape | relative energy (kJ/mol) |
| --- | --- | --- |
| 1 | C1-C2-N4-H16 74°; C1-C2-C5-S6 78°; C2-C5-S6-C7 88° | 0.00 |
| 2 | C1-C2-N4-H16 59°; C1-C2-C5-S6 51°; C2-C5-S6-C7 161°; hydrogen bond N4-H···O8 2.20 Å | 2.34 |
| 3 | C1-C2-N4-H16 54°; C1-C2-C5-S6 177°; C2-C5-S6-C7 -87°; hydrogen bond N4-H···O9 2.19 Å | 5.05 |
| 4 | C1-C2-N4-H16 55°; C1-C2-C5-S6 172°; C2-C5-S6-C7 164°; hydrogen bond N4-H···O9 2.23 Å | 5.11 |
| 5 | C1-C2-N4-H16 166°; C1-C2-C5-S6 55°; C2-C5-S6-C7 67° | 8.03 |

CC(C)(N)C[N+](=O)[O-]:

| conformer | shape | relative energy (kJ/mol) |
| --- | --- | --- |
| 1 | C1-C2-N4-H15 -175°; C1-C2-C5-N6 -174°; C2-C5-N6-O7 101° | 0.00 |
| 2 | C1-C2-N4-H15 180°; C1-C2-C5-N6 -62°; C2-C5-N6-O7 89° | 3.99 |
| 3 | C1-C2-N4-H15 53°; C1-C2-C5-N6 -171°; C2-C5-N6-O7 104° | 7.69 |

CC(C)(O)CC#N:

| conformer | shape | relative energy (kJ/mol) |
| --- | --- | --- |
| 1 | C1-C2-O4-H14 177°; C1-C2-C5-C6 175° | 0.00 |
| 2 | C1-C2-O4-H14 61°; C1-C2-C5-C6 -62° | 2.53 |
| 3 | C1-C2-O4-H14 -51°; C1-C2-C5-C6 -180° | 8.37 |